## Computed proton affinities (gas phase, 298.15 K, machine-learned potential, ±0.6 kcal/mol)

### Cc1ccc2ccc(F)cc2n1

| ion formed | atom | proton affinity (kcal/mol) |
| --- | --- | --- |
| Cc1ccc2ccc(F)cc2[nH+]1 | N | 228.1 |

### Cc1ccc2ccc(F)nc2c1

| ion formed | atom | proton affinity (kcal/mol) |
| --- | --- | --- |
| Cc1ccc2ccc(F)[nH+]c2c1 | N | 220.0 |

### Cc1ccc2ccc(N(C)C)cc2n1

| ion formed | atom | proton affinity (kcal/mol) |
| --- | --- | --- |
| Cc1ccc2ccc(N(C)C)cc2[nH+]1 | N | 242.0 |
| Cc1ccc2ccc([NH+](C)C)cc2n1 | N | 226.6 |

### Cc1ccc2ccc(S(C)(=O)=O)cc2n1

| ion formed | atom | proton affinity (kcal/mol) |
| --- | --- | --- |
| Cc1ccc2ccc(S(C)(=O)=O)cc2[nH+]1 | N | 224.7 |
| Cc1ccc2ccc(S(C)(=O)=[OH+])cc2n1 | O | 200.8 |

### Cc1ccc2ccc(S)nc2c1

| ion formed | atom | proton affinity (kcal/mol) |
| --- | --- | --- |
| Cc1ccc2ccc(S)[nH+]c2c1 | N | 227.6 |
| Cc1ccc2ccc([SH2+])nc2c1 | S | 190.9 |

### Cc1ccc2ccc([N+](=O)[O-])nc2c1

| ion formed | atom | proton affinity (kcal/mol) |
| --- | --- | --- |
| Cc1ccc2ccc([N+](=O)[O-])[nH+]c2c1 | N | 217.7 |

### Clc1ccc2ccc(-c3ccccc3)cc2n1

| ion formed | atom | proton affinity (kcal/mol) |
| --- | --- | --- |
| Clc1ccc2ccc(-c3ccccc3)cc2[nH+]1 | N | 224.4 |

### Clc1ccc2ccc(Br)cc2n1

| ion formed | atom | proton affinity (kcal/mol) |
| --- | --- | --- |
| Clc1ccc2ccc(Br)cc2[nH+]1 | N | 218.5 |

### Clc1ccc2ccc(C3CC3)cc2n1

| ion formed | atom | proton affinity (kcal/mol) |
| --- | --- | --- |
| Clc1ccc2ccc(C3CC3)cc2[nH+]1 | N | 225.6 |

### Clc1ccc2ccc(Cc3ccccc3)nc2c1

| ion formed | atom | proton affinity (kcal/mol) |
| --- | --- | --- |
| Clc1ccc2ccc(Cc3ccccc3)[nH+]c2c1 | N | 233.3 |

### Clc1ccc2ccccc2n1

| ion formed | atom | proton affinity (kcal/mol) |
| --- | --- | --- |
| Clc1ccc2ccccc2[nH+]1 | N | 221.1 |

### Clc1ccc2cccnc2c1

| ion formed | atom | proton affinity (kcal/mol) |
| --- | --- | --- |
| Clc1ccc2ccc[nH+]c2c1 | N | 224.4 |